Computed proton affinities (gas phase, 298.15 K, ±2 kJ/mol):

C#CC1COC(N)C1

| ion formed | atom | proton affinity (kJ/mol) |
| --- | --- | --- |
| C#CC1COC([NH3+])C1 | N | 926 |

CCCCCCO

| ion formed | atom | proton affinity (kJ/mol) |
| --- | --- | --- |
| CCCCCC[OH2+] | O | 792 |

O=C1OCC(F)C1Oc1ccccc1

| ion formed | atom | proton affinity (kJ/mol) |
| --- | --- | --- |
| [OH+]=C1OCC(F)C1Oc1ccccc1 | O | 823 |
| O=C1OCC(F)C1[OH+]c1ccccc1 | O | 778 |

CC(=O)NNC1OCCC1Cl

| ion formed | atom | proton affinity (kJ/mol) |
| --- | --- | --- |
| CC(=[OH+])NNC1OCCC1Cl | O | 929 |
| CC(=O)N[NH2+]C1OCCC1Cl | N | 908 |